Computed bonds broken and formed (isolated molecules, 298.15 K, bond dissociation enthalpies in kJ/mol, ±2 kJ/mol):

CC(=O)NC1CCCC(C(C)=O)O1 + S (hydrogen sulfide) -> CC(=O)S + CC(=O)NC1CCCCO1; broken C-C in CC(=O)NC1CCCC(C(C)=O)O1 341.5, S-H in S (hydrogen sulfide) 380.5; formed C-S in CC(=O)S 310.1, C-H in CC(=O)NC1CCCCO1 404.6; ΔH 722.0 - 714.7 = 7.3 kJ/mol